Reaction energies, calculated (gas phase, 298.15 K, machine-learned potential, ±2 kJ/mol):

| reaction | type | reaction enthalpy (kJ/mol) | ΔG (kJ/mol) |
| --- | --- | --- | --- |
| methylsulfonyloxirane, CS(=O)(=O)C1CO1 + water, O -> CS(=O)(=O)C(O)CO | opening of the epoxide with water | -119.1 | -71.9 |
| methylsulfonyloxirane, CS(=O)(=O)C1CO1 + chlorine, ClCl -> O=S(=O)(CCl)C1CO1 + hydrogen chloride, Cl | chlorination of a saturated carbon | -94.4 | -92.3 |
| methylthiooxirane, CSC1CO1 + chlorine, ClCl -> CSC1(Cl)CO1 + hydrogen chloride, Cl | chlorination of a saturated carbon | -122.7 | -119.7 |
| methylthiooxirane, CSC1CO1 + chlorine, ClCl -> ClCSC1CO1 + hydrogen chloride, Cl | chlorination of a saturated carbon | -112.5 | -110.1 |
| trimethylsilyloxirane, C[Si](C)(C)C1CO1 + chlorine, ClCl -> C[Si](C)(CCl)C1CO1 + hydrogen chloride, Cl | chlorination of a saturated carbon | -106.3 | -104.1 |
| trimethylsilyloxirane, C[Si](C)(C)C1CO1 + water, O -> C[Si](C)(C)C(O)CO | opening of the epoxide with water | -87.2 | -43.4 |
| chloromethyloxirane, ClCC1CO1 + chlorine, ClCl -> ClC(Cl)C1CO1 + hydrogen chloride, Cl | chlorination of a saturated carbon | -109.5 | -106.9 |
| chloromethyloxirane, ClCC1CO1 + methane, C -> methyloxirane, CC1CO1 + chloromethane, CCl | exchange of groups with methane | 12.0 | 7.4 |
| difluoromethyloxirane, FC(F)C1CO1 + chlorine, ClCl -> FC(F)C1(Cl)CO1 + hydrogen chloride, Cl | chlorination of a saturated carbon | -119.4 | -116.2 |
| difluoromethyloxirane, FC(F)C1CO1 + methane, C -> methyloxirane, CC1CO1 + FCF | exchange of groups with methane | 21.4 | 14.9 |
| fluorooxirane, FC1CO1 + water, O -> OCC(O)F | opening of the epoxide with water | -117.8 | -73.1 |
| fluorooxirane, FC1CO1 + chlorine, ClCl -> FC1(Cl)CO1 + hydrogen chloride, Cl | chlorination of a saturated carbon | -117.7 | -115.3 |